**Electron affinities of radicals (calculated, gas phase, 298.15 K, from a machine-learned potential, ±0.5 kcal/mol)**

| radical | anion | electron affinity (kcal/mol) |
| --- | --- | --- |
| [O]C(=CCO)Cc1ccncc1 | [O-]C(=CCO)Cc1ccncc1 | 56.6 |
| [O]C(=CC1CCC1)CCO | [O-]C(=CC1CCC1)CCO | 51.3 |
| [O]C(=CCCO)CB(O)O | [O-]C(=CCCO)CB(O)O | 57.6 |
| [O]B(O)CC(O)=CCCO | [O-]B(O)CC(O)=CCCO | 91.7 |
| [O]C(=CCCO)CCCO | [O-]C(=CCCO)CCCO | 58.4 |
| [O]C(=CCCO)CS | [O-]C(=CCCO)CS | 57.0 |
| OCCC=C(O)C[S] | OCCC=C(O)C[S-] | 64.2 |
| [O]C(=CBr)CCCO | [O-]C(=CBr)CCCO | 62.1 |
| [O]C(=Cc1ccccc1)CCCO | [O-]C(=Cc1ccccc1)CCCO | 58.4 |